Electron affinities of radicals (computed, gas phase, 298.15 K, machine-learned potential, ±0.02 eV)

| radical | anion | electron affinity (eV) |
| --- | --- | --- |
| NC1OCC(B([O])O)(S(N)(=O)=O)S1 | NC1OCC(B([O-])O)(S(N)(=O)=O)S1 | 4.190 |
| [NH]S(=O)(=O)C1(B(O)O)COC(N)S1 | [NH-]S(=O)(=O)C1(B(O)O)COC(N)S1 | 3.913 |
| [O]c1c[nH]c2ccccc12 | [O-]c1c[nH]c2ccccc12 | 1.564 |
| [CH2]C(=O)Nc1cccc([N+](=O)[O-])c1C | [CH2-]C(=O)Nc1cccc([N+](=O)[O-])c1C | 2.316 |
| CC(=O)[N]c1cccc([N+](=O)[O-])c1C | CC(=O)[N-]c1cccc([N+](=O)[O-])c1C | 3.145 |